# Calculated electron affinities of radicals (isolated molecules, 298.15 K, from a machine-learned potential, ±3 kJ/mol)

radical: anion, electron affinity (kJ/mol)
- C=CC[N]C(=O)c1cccc(C(=O)O)c1: C=CC[N-]C(=O)c1cccc(C(=O)O)c1, 310.7
- C=CCNC(=O)c1cccc(C([O])=O)c1: C=CCNC(=O)c1cccc(C(=O)[O-])c1, 375.6